## Conformers, computed (isolated molecules, atoms numbered as in the SMILES, hydrogens last, from a machine-learned potential, ±0.1 kcal/mol)

### C=C[C@H](CC=O)Cc1ccc([N+](=O)[O-])cc1

conformer	shape	relative energy (kcal/mol)
1	C1-C2-C3-C4 -125°; C2-C3-C4-C5 166°; C3-C4-C5-O6 -3°; C2-C3-C7-C8 -73°; C3-C7-C8-C9 -80°	0.00
2	C1-C2-C3-C4 -116°; C2-C3-C4-C5 -64°; C3-C4-C5-O6 -3°; C2-C3-C7-C8 178°; C3-C7-C8-C9 -106°	0.46
3	C1-C2-C3-C4 -122°; C2-C3-C4-C5 171°; C3-C4-C5-O6 109°; C2-C3-C7-C8 58°; C3-C7-C8-C9 -90°	0.99
4	C1-C2-C3-C4 -120°; C2-C3-C4-C5 -62°; C3-C4-C5-O6 -2°; C2-C3-C7-C8 -65°; C3-C7-C8-C9 -83°	1.14
5	C1-C2-C3-C4 8°; C2-C3-C4-C5 169°; C3-C4-C5-O6 113°; C2-C3-C7-C8 65°; C3-C7-C8-C9 92°	1.21

### C=C[C@H](CN)CC=O

conformer	shape	relative energy (kcal/mol)
1	C1-C2-C3-C4 -112°; C2-C3-C4-N5 -60°; C3-C4-N5-H15 80°; C2-C3-C6-C7 -166°; C3-C6-C7-O8 3°	0.00
2	C1-C2-C3-C4 -123°; C2-C3-C4-N5 61°; C3-C4-N5-H15 -55°; C2-C3-C6-C7 -75°; C3-C6-C7-O8 -12°	0.49
3	C1-C2-C3-C4 -116°; C2-C3-C4-N5 178°; C3-C4-N5-H15 -154°; C2-C3-C6-C7 -167°; C3-C6-C7-O8 -130°	0.88
4	C1-C2-C3-C4 -120°; C2-C3-C4-N5 -63°; C3-C4-N5-H15 77°; C2-C3-C6-C7 -76°; C3-C6-C7-O8 -11°	1.05
5	C1-C2-C3-C4 116°; C2-C3-C4-N5 -65°; C3-C4-N5-H15 -174°; C2-C3-C6-C7 -169°; C3-C6-C7-O8 -137°	1.40

### C=CC[C@H](C#N)CC=O

conformer	shape	relative energy (kcal/mol)
1	C1-C2-C3-C4 120°; C2-C3-C4-C5 63°; C3-C4-C7-C8 -70°; C4-C7-C8-O9 -6°	0.00
2	C1-C2-C3-C4 -102°; C2-C3-C4-C5 68°; C3-C4-C7-C8 -68°; C4-C7-C8-O9 -7°	1.38
3	C1-C2-C3-C4 -2°; C2-C3-C4-C5 -66°; C3-C4-C7-C8 -74°; C4-C7-C8-O9 -5°	1.55
4	C1-C2-C3-C4 114°; C2-C3-C4-C5 -63°; C3-C4-C7-C8 -167°; C4-C7-C8-O9 9°	1.85
5	C1-C2-C3-C4 -117°; C2-C3-C4-C5 -178°; C3-C4-C7-C8 61°; C4-C7-C8-O9 -1°	1.88

### C=CC[C@H](C=O)CC=O

conformer	shape	relative energy (kcal/mol)
1	C1-C2-C3-C4 120°; C2-C3-C4-C5 68°; C3-C4-C5-O6 -129°; C3-C4-C7-C8 -69°; C4-C7-C8-O9 -6°	0.00
2	C1-C2-C3-C4 121°; C2-C3-C4-C5 68°; C3-C4-C5-O6 -116°; C3-C4-C7-C8 -167°; C4-C7-C8-O9 9°	0.24
3	C1-C2-C3-C4 -119°; C2-C3-C4-C5 -175°; C3-C4-C5-O6 -155°; C3-C4-C7-C8 63°; C4-C7-C8-O9 3°	0.50
4	C1-C2-C3-C4 9°; C2-C3-C4-C5 -165°; C3-C4-C5-O6 -116°; C3-C4-C7-C8 -166°; C4-C7-C8-O9 10°	0.57
5	C1-C2-C3-C4 120°; C2-C3-C4-C5 -67°; C3-C4-C5-O6 -129°; C3-C4-C7-C8 -75°; C4-C7-C8-O9 -5°	0.58

### C=CCC(CC=C)CC=O

conformer	shape	relative energy (kcal/mol)
1	C1-C2-C3-C4 123°; C2-C3-C4-C5 -57°; C3-C4-C5-C6 -61°; C4-C5-C6-C7 -113°; C3-C4-C8-C9 -166°	0.00
2	C1-C2-C3-C4 113°; C2-C3-C4-C5 62°; C3-C4-C5-C6 60°; C4-C5-C6-C7 -121°; C3-C4-C8-C9 -163°	0.20
3	C1-C2-C3-C4 -117°; C2-C3-C4-C5 64°; C3-C4-C5-C6 64°; C4-C5-C6-C7 -121°; C3-C4-C8-C9 -161°	0.27
4	C1-C2-C3-C4 -118°; C2-C3-C4-C5 -167°; C3-C4-C5-C6 -58°; C4-C5-C6-C7 -106°; C3-C4-C8-C9 -170°	0.67
5	C1-C2-C3-C4 -112°; C2-C3-C4-C5 -66°; C3-C4-C5-C6 172°; C4-C5-C6-C7 118°; C3-C4-C8-C9 -69°	1.00

### C=CC[C@H](CC=O)B(O)O

conformer	shape	relative energy (kcal/mol)
1	C1-C2-C3-C4 117°; C2-C3-C4-C5 -66°; C3-C4-C5-C6 158°; C4-C5-C6-O7 82°; C3-C4-B8-O9 -32°; hydrogen bond O10-H···O7 1.87 Å	0.00
2	C1-C2-C3-C4 -118°; C2-C3-C4-C5 -163°; C3-C4-C5-C6 163°; C4-C5-C6-O7 -15°; C3-C4-B8-O9 130°	1.22
3	C1-C2-C3-C4 118°; C2-C3-C4-C5 -65°; C3-C4-C5-C6 169°; C4-C5-C6-O7 150°; C3-C4-B8-O9 -36°	6.27
4	C1-C2-C3-C4 -121°; C2-C3-C4-C5 -61°; C3-C4-C5-C6 93°; C4-C5-C6-O7 11°; C3-C4-B8-O9 148°	7.31